Geometry (calculated, gas phase, Å, at the energy minimum)

**CN(C)[C@@H]1C[C@H]2CCCC[C@@]21S(N)(=O)=O, C10H20N2O2S**

Rotational constants (GHz): 0.734, 0.519, 0.433

35
CN(C)[C@@H]1C[C@H]2CCCC[C@@]21S(N)(=O)=O C10H20N2O2S
C 1.089 2.751 -1.660
N 0.812 1.343 -1.416
C 0.481 0.712 -2.688
C -0.297 1.175 -0.497
C -0.061 1.747 0.936
C 0.440 0.349 1.326
C 0.442 -0.473 2.590
C 1.202 -1.754 2.195
C 0.696 -2.440 0.909
C 0.420 -1.521 -0.305
C -0.324 -0.269 0.148
S -2.053 -0.646 0.459
N -2.591 -0.899 -1.085
O -2.720 0.520 0.955
O -2.179 -1.889 1.156
H 1.899 2.830 -2.383
H 0.212 3.279 -2.067
H 1.399 3.250 -0.747
H 1.340 0.764 -3.354
H 0.215 -0.330 -2.538
H -0.371 1.212 -3.175
H -1.242 1.488 -0.963
H -1.004 2.028 1.392
H 0.660 2.553 1.035
H 1.471 0.335 0.955
H -0.570 -0.697 2.930
H 0.965 0.029 3.405
H 2.252 -1.477 2.062
H 1.171 -2.484 3.004
H 1.436 -3.182 0.605
H -0.216 -2.981 1.143
H 1.360 -1.173 -0.738
H -0.110 -2.085 -1.075
H -3.294 -0.217 -1.332
H -2.932 -1.845 -1.185

**CN(C)C1C[C@@H]2CCCC[C@H]2C1, C11H21N**

Rotational constants (GHz): 2.239, 0.507, 0.435

33
CN(C)C1C[C@@H]2CCCC[C@H]2C1 C11H21N
C -1.427 2.885 1.748
N -0.520 2.517 0.673
C 0.570 3.479 0.640
C -0.017 1.161 0.879
C -1.135 0.091 0.740
C -0.650 -0.867 -0.349
C -1.102 -2.314 -0.294
C -0.424 -3.100 -1.419
C 1.098 -2.954 -1.390
C 1.539 -1.489 -1.409
C 0.867 -0.753 -0.266
C 1.058 0.751 -0.144
H -2.266 2.195 1.794
H -1.816 3.886 1.568
H -0.924 2.881 2.728
H 0.159 4.480 0.520
H 1.231 3.279 -0.199
H 1.167 3.461 1.567
H 0.427 1.092 1.888
H -2.085 0.554 0.478
H -1.273 -0.446 1.682
H -0.944 -0.455 -1.324
H -0.822 -2.739 0.676
H -2.188 -2.393 -0.377
H -0.696 -4.155 -1.360
H -0.799 -2.731 -2.379
H 1.538 -3.495 -2.229
H 1.481 -3.422 -0.477
H 1.244 -1.025 -2.356
H 2.627 -1.419 -1.341
H 1.183 -1.220 0.678
H 0.837 1.222 -1.107
H 2.063 1.042 0.159

**CN(C)[C@@H]1C[C@H]2CCCC[C@H]2C1, C11H21N**

Rotational constants (GHz): 1.996, 0.552, 0.497

33
CN(C)[C@@H]1C[C@H]2CCCC[C@H]2C1 C11H21N
C 2.331 -2.472 -0.956
N 1.039 -2.331 -0.304
C 1.067 -3.085 0.939
C 0.741 -0.925 -0.035
C -0.689 -0.721 0.519
C -1.378 0.291 -0.414
C -2.428 1.180 0.246
C -1.817 2.241 1.156
C -0.765 3.053 0.410
C 0.338 2.138 -0.109
C -0.212 1.062 -1.046
C 0.799 -0.053 -1.301
H 2.325 -1.982 -1.926
H 3.147 -2.042 -0.353
H 2.541 -3.529 -1.109
H 0.108 -3.022 1.448
H 1.272 -4.132 0.723
H 1.846 -2.714 1.625
H 1.476 -0.543 0.695
H -1.233 -1.664 0.527
H -0.658 -0.353 1.545
H -1.861 -0.277 -1.214
H -3.139 0.563 0.802
H -3.000 1.686 -0.537
H -1.350 1.767 2.024
H -2.603 2.892 1.541
H -0.343 3.819 1.062
H -1.236 3.572 -0.431
H 1.107 2.711 -0.631
H 0.829 1.665 0.747
H -0.525 1.541 -1.978
H 0.472 -0.657 -2.151
H 1.800 0.323 -1.513

**CN(C)[C@H]1C[C@H]2CCCC[C@H]2C1, C11H21N**

Rotational constants (GHz): 1.864, 0.566, 0.519

33
CN(C)[C@H]1C[C@H]2CCCC[C@H]2C1 C11H21N
C 0.605 -1.484 3.121
N 1.062 -0.654 2.018
C 2.511 -0.729 1.947
C 0.453 -1.097 0.767
C -1.084 -0.900 0.756
C -1.422 -0.153 -0.546
C -1.616 1.343 -0.292
C -1.631 2.150 -1.584
C -0.326 1.951 -2.347
C -0.115 0.476 -2.673
C -0.204 -0.423 -1.444
C 0.960 -0.332 -0.461
H 0.883 -2.542 2.981
H -0.476 -1.427 3.219
H 1.053 -1.133 4.049
H 2.890 -0.057 1.181
H 2.933 -0.427 2.904
H 2.864 -1.749 1.722
H 0.678 -2.169 0.617
H -1.393 -0.316 1.623
H -1.595 -1.861 0.807
H -2.331 -0.543 -1.009
H -0.808 1.709 0.349
H -2.542 1.489 0.269
H -2.468 1.824 -2.209
H -1.788 3.207 -1.366
H -0.328 2.534 -3.269
H 0.503 2.325 -1.741
H 0.846 0.327 -3.170
H -0.886 0.168 -3.386
H -0.262 -1.463 -1.782
H 1.881 -0.748 -0.869
H 1.153 0.706 -0.183

**CN(C)[C@@H]1C[C@@H]2CCCC[C@@H]2C[C@@H]1S, C12H23NS**

Rotational constants (GHz): 0.968, 0.412, 0.350

37
CN(C)[C@@H]1C[C@@H]2CCCC[C@@H]2C[C@@H]1S C12H23NS
C -1.618 -3.124 -0.039
N -2.001 -1.738 0.165
C -1.927 -1.387 1.573
C -1.286 -0.847 -0.754
C 0.241 -0.802 -0.529
C 0.848 0.476 -1.102
C 2.369 0.425 -1.253
C 3.115 0.531 0.071
C 2.712 1.811 0.792
C 1.209 1.819 1.033
C 0.391 1.678 -0.253
C -1.109 1.569 0.102
C -1.847 0.597 -0.815
S -3.655 0.672 -0.596
H -2.280 -3.766 0.540
H -1.722 -3.382 -1.092
H -0.585 -3.338 0.269
H -2.527 -2.102 2.134
H -0.909 -1.413 1.984
H -2.349 -0.398 1.734
H -1.467 -1.278 -1.743
H 0.702 -1.680 -0.986
H 0.457 -0.860 0.540
H 0.442 0.601 -2.111
H 2.646 -0.490 -1.782
H 2.681 1.261 -1.887
H 4.191 0.509 -0.105
H 2.881 -0.330 0.704
H 3.244 1.904 1.740
H 2.993 2.673 0.181
H 0.900 2.731 1.549
H 0.957 0.990 1.703
H 0.552 2.580 -0.852
H -1.585 2.549 0.041
H -1.216 1.245 1.138
H -1.680 0.935 -1.838
H -3.768 -0.622 -0.255

**CN(C)[C@@H]1C[C@@H]2CCCC[C@H]2C[C@H]1S, C12H23NS**

Rotational constants (GHz): 0.992, 0.383, 0.300

37
CN(C)[C@@H]1C[C@@H]2CCCC[C@H]2C[C@H]1S C12H23NS
C 0.740 0.900 3.564
N 1.290 -0.047 2.613
C 0.988 -1.410 3.014
C 0.929 0.274 1.231
C -0.523 -0.043 0.855
C -0.858 0.406 -0.563
C -2.309 0.109 -0.924
C -2.634 0.545 -2.349
C -1.679 -0.100 -3.348
C -0.228 0.196 -2.987
C 0.095 -0.247 -1.565
C 1.542 0.051 -1.193
C 1.870 -0.396 0.228
S 3.612 -0.003 0.567
H 1.144 0.687 4.553
H 1.035 1.911 3.285
H -0.357 0.862 3.635
H 1.413 -2.117 2.304
H 1.443 -1.598 3.986
H -0.089 -1.609 3.103
H 1.084 1.354 1.129
H -1.202 0.436 1.564
H -0.694 -1.121 0.928
H -0.705 1.492 -0.626
H -2.976 0.602 -0.212
H -2.481 -0.968 -0.826
H -3.667 0.295 -2.595
H -2.545 1.633 -2.419
H -1.896 0.249 -4.359
H -1.834 -1.183 -3.346
H 0.449 -0.295 -3.690
H -0.044 1.273 -3.071
H -0.060 -1.333 -1.503
H 2.219 -0.438 -1.897
H 1.724 1.128 -1.273
H 1.746 -1.480 0.286
H 3.459 -0.016 1.899